Reaction energies, computed (gas phase, 298.15 K, ±0.7 kcal/mol)

reaction: type; ΔH (kcal/mol); ΔG (kcal/mol)
C=CCC(N)CC#N + Cl -> N#CCC(N)CCCCl: addition of hydrogen chloride to the C=C bond; -14.4; -3.4
CC(=O)C1CC([N+](=O)[O-])C(=O)O1 + ClCl -> O=C(CCl)C1CC([N+](=O)[O-])C(=O)O1 + Cl: chlorination of a saturated carbon; -22.3; -21.9
COC(=O)C(F)COC(C)=O + O -> CC(=O)O + COC(=O)C(F)CO: hydrolysis of the C(=O)-O bond; 2.9; 1.2
CC(C)(C)CNC(=O)C[N+](=O)[O-] + C -> CC + CC(C)CNC(=O)C[N+](=O)[O-]: exchange of groups with methane; 5.5; 4.0